Proton affinities of CC(=O)CC1COC(=O)C1c1cccs1, computed (gas phase, 298.15 K, ±0.03 eV)

ion formed	atom	proton affinity (eV)
CC(=O)CC1COC(=[OH+])C1c1cccs1	O	9.104
CC(=[OH+])CC1COC(=O)C1c1cccs1	O	8.565